Calculated positions (Å), displacements from the relaxed shape (Å), forces (eV/Å, ±0.009) and work on the way back, half of force times distance (eV), a distorted molecule. Atoms in the order of the SMILES, hydrogens last

# CCCC(N)(N)O

{"atoms": ["C", "C", "C", "C", "N", "N", "O", "H", "H", "H", "H", "H", "H", "H", "H", "H", "H", "H", "H"],
 "positions": [[-2.293, 0.764, 1.264], [-0.892, 0.94, 0.516], [-0.383, -0.443, 0.037], [0.92, -0.412, -0.65], [2.034, 0.399, 0.179], [1.637, -1.522, -1.044], [0.63, 0.357, -1.823], [-2.827, 1.569, 1.493], [-2.149, 0.087, 2.131], [-2.963, 0.196, 0.427], [-1.11, 1.463, -0.407], [-0.404, 1.491, 1.209], [-0.924, -1.065, -0.41], [-0.185, -1.077, 1.151], [2.792, 0.396, -0.421], [1.697, 1.384, 0.389], [1.976, -2.134, -0.086], [0.874, -2.173, -1.621], [1.433, 0.292, -2.412]],
 "displacements": [[0.03, 0.095, 0.105], [0.069, 0.072, 0.008], [-0.066, 0.018, -0.1], [-0.085, -0.069, -0.036], [0.051, 0.064, -0.022], [0.028, 0.09, -0.071], [-0.067, 0.031, 0.007], [-0.05, -0.051, 0.062], [0.09, 0.021, 0.068], [0.041, 0.042, -0.053], [-0.049, -0.016, -0.018], [-0.091, 0.079, 0.009], [0.076, -0.041, 0.093], [-0.049, -0.025, 0.115], [-0.07, 0.024, -0.122], [0.012, 0.101, 0.009], [0.063, -0.041, 0.052], [-0.051, 0.019, -0.178], [-0.024, 0.097, -0.008]],
 "forces": [[1.477, -5.852, -3.889], [-4.516, -2.298, -2.118], [5.548, 2.968, 9.468], [2.675, 5.253, 0.804], [-4.341, -0.226, 1.262], [-0.94, -6.307, 0.827], [1.069, -0.497, -1.238], [-1.638, 3.678, 1.067], [-0.29, 0.427, -0.481], [1.211, 0.972, 2.226], [0.22, 0.742, 0.105], [2.806, 1.313, 1.504], [-5.428, -4.241, -3.974], [-0.285, 1.517, -2.959], [1.798, 0.385, -1.347], [0.649, -1.794, -0.732], [-1.454, 2.169, -3.519], [2.716, 1.734, 1.982], [-1.278, 0.059, 1.015]],
 "work": [[0.46], [0.247], [0.63], [0.309], [0.132], [0.326], [0.048], [0.02], [0.025], [0.014], [0.012], [0.069], [0.304], [0.182], [-0.024], [0.09], [0.182], [0.229], [-0.014]]}

Sum of the work: 3.241 eV. Energy above the relaxed shape: 3.518 eV